Tautomers (computed, isolated molecules, 298.15 K, ±0.6 kcal/mol):

tautomer A                            tautomer B                           ΔH (A to B) (kcal/mol)  ΔG (A to B) (kcal/mol)
OC(=NCC1CC1)c1ccccc1                  O=C(NCC1CC1)c1ccccc1                 -14.3                   -14.7
COC(=O)C1C=CC=C2C=C(S(C)(=O)=O)N=C21  COC(=O)c1cccc2cc(S(C)(=O)=O)[nH]c12  -43.3                   -42.5
OCCC1(Cl)Cc2[nH]c(=NO)sc2C1           OCCC1(Cl)Cc2nc(NO)sc2C1              -2.6                    -2.7
CC(C)(C)c1cc(C2CC2)n[nH]1             CC(C)(C)c1cc(C2CC2)[nH]n1            0.4                     0.4
FC(F)(F)c1ccc2ccc(=S)[nH]c2c1         FC(F)(F)c1ccc2ccc(S)nc2c1            1.2                     1.0
FC(F)(F)c1ccc2c(c1)=NC(=S)CC=2        FC(F)(F)c1ccc2ccc(S)nc2c1            -39.3                   -39.0
CS(=O)(=O)C=C(O)C=CCC(=O)O            CS(=O)(=O)CC(=O)C=CCC(=O)O           -2.9                    -3.4
CS(=O)(=O)C=C(O)C=CC=C(O)O            CS(=O)(=O)CC(=O)C=CCC(=O)O           -20.4                   -21.0
CS(=O)(=O)CC(O)=CC=CC(=O)O            CS(=O)(=O)CC(=O)C=CCC(=O)O           -2.1                    -2.9
CS(=O)(=O)CC(=O)CC=CC(=O)O            CS(=O)(=O)CC(=O)C=CCC(=O)O           -0.2                    -0.9